# Proton affinities of O=C(NC1CCCCC1)c1ccc2ccccc2c1 (computed, gas phase, 298.15 K, ±0.7 kcal/mol)

ion formed,atom,proton affinity (kcal/mol)
[OH+]=C(NC1CCCCC1)c1ccc2ccccc2c1,O,224.0